**Isomers (calculated, isolated molecules, 298.15 K)**

C8H16Si (±0.008 eV):

isomer: ΔH relative to the lowest isomer listed (eV)
[SiH3][C@H]1CC[C@@H](C2CC2)C1: 0.000
[SiH3][C@H]1CC[C@H](C2CC2)C1: 0.008

C6H8N6O5S (±0.03 eV):

O=C(O)[C@H]1N[C@@H]1S(=O)(=O)Nc1ncn(/C=N\O)n1: 0.000
CC(=O)S/C(=N\OCCO)n1nnnc1[N+](=O)[O-]: 4.133

C8H22N5OP (±0.011 eV):

CP(C)N[C@H]1CNC[C@H](N)[C@H]1N(N)CO: 0.000
CP(C)N[C@H]1CNC[C@H](N)[C@@H]1N(N)CO: 0.073
CP(C)N[C@H]1CNC[C@@H](N)[C@H]1N(N)CO: 0.153

C10H9FO2 (±0.01 eV):

O=C[C@H](F)/C=C/Oc1ccccc1: 0.000
O=C[C@H](F)/C=C\Oc1ccccc1: 0.008